Bonds broken and formed, calculated (isolated molecules, 298.15 K, bond dissociation enthalpies in kcal/mol, from a machine-learned potential, ±0.5 kcal/mol)

FCCC(Br)Br + C → CCC(Br)Br + CF
Broken: C-C in FCCC(Br)Br 91.0, C-H in C 104.7
Formed: C-C in CCC(Br)Br 89.4, C-H in CF 101.0
ΔH = 195.7 - 190.4 = 5.3 kcal/mol

c1noc2c1CCCN2 + ClCl → Cl + ClC1CCc2cnoc2N1
Broken: H-C in c1noc2c1CCCN2 92.5, Cl-Cl in ClCl 57.8
Formed: H-Cl in Cl 103.0, C-Cl in ClC1CCc2cnoc2N1 81.0
ΔH = 150.3 - 184.0 = -33.7 kcal/mol

O=C(CBr)OCCO + Cl → O=C(CBr)OC(Cl)CO + [H][H]
Broken: C-H in O=C(CBr)OCCO 100.1, Cl-H in Cl 103.0
Formed: C-Cl in O=C(CBr)OC(Cl)CO 84.2, H-H in [H][H] 104.1
ΔH = 203.1 - 188.3 = 14.8 kcal/mol

CC(=O)NN1C=CCC1 + ClCl → Cl + O=C(CCl)NN1C=CCC1
Broken: H-C in CC(=O)NN1C=CCC1 98.2, Cl-Cl in ClCl 57.8
Formed: H-Cl in Cl 103.0, C-Cl in O=C(CCl)NN1C=CCC1 77.6
ΔH = 156.0 - 180.6 = -24.6 kcal/mol

CC(=O)CC(O)C#N + C → CC(=O)CC(C)C#N + O
Broken: C-O in CC(=O)CC(O)C#N 86.3, C-H in C 104.7
Formed: C-C in CC(=O)CC(C)C#N 82.5, O-H in O 118.6
ΔH = 191.0 - 201.1 = -10.1 kcal/mol